Bonds broken and formed (calculated, isolated molecules, 298.15 K, bond dissociation enthalpies in kcal/mol, from a machine-learned potential, ±0.6 kcal/mol)

Fc1coc(Cc2ccccc2)n1 + methane (C) -> Cc1nc(F)co1 + toluene (Cc1ccccc1)
Broken: C-C in Fc1coc(Cc2ccccc2)n1 101.1, C-H in methane (C) 104.7
Formed: C-C in Cc1nc(F)co1 114.7, C-H in toluene (Cc1ccccc1) 89.5
ΔH = 205.8 - 204.2 = 1.6 kcal/mol

NC(=O)c1cc2ccc(N)cc2o1 + bromine (BrBr) -> NBr + NC(=O)c1cc2ccc(Br)cc2o1
Broken: N-C in NC(=O)c1cc2ccc(N)cc2o1 104.3, Br-Br in bromine (BrBr) 46.0
Formed: N-Br in NBr 52.1, C-Br in NC(=O)c1cc2ccc(Br)cc2o1 81.8
ΔH = 150.3 - 133.9 = 16.4 kcal/mol